Calculated conformers (gas phase, atoms numbered as in the SMILES, hydrogens last, ±0.1 kcal/mol):

**O[C@@H](c1ncsn1)C1C[C@@H]2CSC[C@H]2C1**

conformer: shape, ΔE (kcal/mol)
1: H16-O1-C2-C3 -1°; O1-C2-C3-N4 -176°; O1-C2-C8-C9 61°; hydrogen bond O1-H···N7 2.07 Å, 0.00
2: H16-O1-C2-C3 -18°; O1-C2-C3-N4 18°; O1-C2-C8-C9 -58°; hydrogen bond O1-H···N4 2.09 Å, 0.72
3: H16-O1-C2-C3 -48°; O1-C2-C3-N4 48°; O1-C2-C8-C9 60°, 0.87
4: H16-O1-C2-C3 -37°; O1-C2-C3-N4 34°; O1-C2-C8-C9 -59°; hydrogen bond O1-H···N4 2.24 Å, 0.94
5: H16-O1-C2-C3 -26°; O1-C2-C3-N4 -156°; O1-C2-C8-C9 179°; hydrogen bond O1-H···N7 2.17 Å, 1.04

**O[C@@H](c1ncsn1)[C@H]1C[C@H]2CSC[C@H]2C1**

1: H16-O1-C2-C3 -44°; O1-C2-C3-N4 44°; O1-C2-C8-C9 60°, 0.00
2: H16-O1-C2-C3 -26°; O1-C2-C3-N4 23°; O1-C2-C8-C9 -61°; hydrogen bond O1-H···N4 2.14 Å, 0.36
3: H16-O1-C2-C3 -4°; O1-C2-C3-N4 -175°; O1-C2-C8-C9 -64°; hydrogen bond O1-H···N7 2.07 Å, 0.63
4: H16-O1-C2-C3 -16°; O1-C2-C3-N4 16°; O1-C2-C8-C9 -64°; hydrogen bond O1-H···N4 2.07 Å, 1.24

**O[C@@H](c1ncsn1)[C@@H]1Cc2ncc3cncnc3c2S1**

1: H21-O1-C2-C3 -27°; O1-C2-C3-N4 32°; O1-C2-C8-C9 -72°; hydrogen bond O1-H···N4 2.15 Å, 0.00
2: H21-O1-C2-C3 -18°; O1-C2-C3-N4 -179°; O1-C2-C8-C9 52°; hydrogen bond O1-H···N7 2.13 Å, 0.14
3: H21-O1-C2-C3 -15°; O1-C2-C3-N4 5°; O1-C2-C8-C9 51°; hydrogen bond O1-H···N4 2.09 Å, 0.57
4: H21-O1-C2-C3 -41°; O1-C2-C3-N4 -167°; O1-C2-C8-C9 54°, 0.95
5: H21-O1-C2-C3 -44°; O1-C2-C3-N4 44°; O1-C2-C8-C9 176°, 1.66

**O[C@@H](c1ncsn1)[C@H]1Cc2ncc3cncnc3c2S1**

1: H21-O1-C2-C3 -40°; O1-C2-C3-N4 -155°; O1-C2-C8-C9 -179°, 0.00
2: H21-O1-C2-C3 -46°; O1-C2-C3-N4 -122°; O1-C2-C8-C9 64°, 2.51
3: H21-O1-C2-C3 -39°; O1-C2-C3-N4 41°; O1-C2-C8-C9 58°; hydrogen bond O1-H···N4 2.27 Å, 2.62
4: H21-O1-C2-C3 11°; O1-C2-C3-N4 -7°; O1-C2-C8-C9 -53°; hydrogen bond O1-H···N4 2.07 Å, 2.74
5: H21-O1-C2-C3 -20°; O1-C2-C3-N4 19°; O1-C2-C8-C9 168°; hydrogen bond O1-H···N4 2.08 Å, 2.83